Reaction energies (calculated, gas phase, 298.15 K, ±3 kJ/mol)

reaction	type	ΔH (kJ/mol)	ΔG (kJ/mol)	log10 K
CC(C)CNC(=O)OC[N+](=O)[O-] + C = CC + CCCNC(=O)OC[N+](=O)[O-]	exchange of groups with methane	20.3	15.1	-2.7
CC(C)CNC(=O)OC[N+](=O)[O-] + 3 [H][H] = CC(C)CNC(=O)OCN + 2 O	reduction of the nitro group with hydrogen	-461.4	-448.2	78.5
CC(C)CNC(=O)OC[N+](=O)[O-] + ClCl = CC(C)C(Cl)NC(=O)OC[N+](=O)[O-] + Cl	chlorination of a saturated carbon	-126.9	-123.8	21.7
CC(C)CNC(=O)OC[N+](=O)[O-] + O = CC(C)CN + O=C(O)OC[N+](=O)[O-]	hydrolysis of the C(=O)-N bond	52.3	45.3	-7.9
CC(C)COC(=O)NCBr + O = CC(C)COC(=O)O + NCBr	hydrolysis of the C(=O)-N bond	18.8	12.5	-2.2
CC(C)COC(=O)NCBr + ClCl = CC(C)C(Cl)OC(=O)NCBr + Cl	chlorination of a saturated carbon	-128.4	-124.4	21.8
CC(C)COC(=O)NCBr + ClCl = CC(CCl)COC(=O)NCBr + Cl	chlorination of a saturated carbon	-122.2	-117.0	20.5
CC(C)COC(=O)NCBr + O = CC(C)CO + O=C(O)NCBr	hydrolysis of the C(=O)-O bond	20.0	12.1	-2.1
CC(C)COC(=O)NCC(=O)O + CN = CNC(=O)CNC(=O)OCC(C)C + O	condensation of the acid with methylamine	-34.8	-31.6	5.5
CC(C)COC(=O)NCC(=O)O + ClCl = CC(C)(Cl)COC(=O)NCC(=O)O + Cl	chlorination of a saturated carbon	-134.7	-130.3	22.8
CC(C)COC(=O)NCC(=O)O + CO = COC(=O)CNC(=O)OCC(C)C + O	esterification with methanol	-22.3	-19.3	3.4
CC(C)COC(=O)NCC(=O)O = CNC(=O)OCC(C)C + O=C=O	loss of carbon dioxide	-25.7	-75.8	13.3
CC(C)COC(=O)NCC(F)(F)F + O = CC(C)COC(=O)O + NCC(F)(F)F	hydrolysis of the C(=O)-N bond	24.8	18.1	-3.2
CC(C)COC(=O)NCC(F)(F)F + ClCl = CC(C)C(Cl)OC(=O)NCC(F)(F)F + Cl	chlorination of a saturated carbon	-128.8	-125.7	22.0
CC(C)COC(=O)NCC(F)(F)F + C = CC(C)C + COC(=O)NCC(F)(F)F	exchange of groups with methane	23.6	15.1	-2.7
CC(C)COC(=O)NCC(F)(F)F + ClCl = CC(C)(Cl)COC(=O)NCC(F)(F)F + Cl	chlorination of a saturated carbon	-135.9	-130.0	22.8
CC(C)COC(=O)NCC1CC1 + C = CCC + CCOC(=O)NCC1CC1	exchange of groups with methane	19.1	10.8	-1.9
CC(C)COC(=O)NCC1CC1 + ClCl = CC(C)C(Cl)OC(=O)NCC1CC1 + Cl	chlorination of a saturated carbon	-131.1	-128.6	22.5
CC(C)COC(=O)NCC1CC1 + [H][H] = CC(C)CNC(=O)OCC(C)C	opening of the three-membered ring with hydrogen	-159.8	-126.4	22.2
CC(C)COC(=O)NCC1CC1 + [H][H] = CCCCNC(=O)OCC(C)C	opening of the three-membered ring with hydrogen	-150.0	-118.5	20.8
CC(C)COC(=O)NCCO = C=CNC(=O)OCC(C)C + O	loss of water	26.5	-21.3	3.7
CC(C)COC(=O)NCCO = CC(C)COC(=O)NCC=O + [H][H]	loss of hydrogen from the alcohol	77.0	38.4	-6.7
CC(C)COC(=O)NCCO + C = CCC + CCOC(=O)NCCO	exchange of groups with methane	18.8	10.8	-1.9
CC(C)COC(=O)NCCO + ClCl = CC(C)(Cl)COC(=O)NCCO + Cl	chlorination of a saturated carbon	-135.2	-129.4	22.7
CC(C)COC(=O)NCCc1ccccc1 + C = CC + CCCOC(=O)NCCc1ccccc1	exchange of groups with methane	18.6	13.6	-2.4
CC(C)COC(=O)NCCc1ccccc1 + ClCl = CC(CCl)COC(=O)NCCc1ccccc1 + Cl	chlorination of a saturated carbon	-119.1	-115.2	20.2
CC(C)COC(=O)NCCc1ccccc1 + C = CCc1ccccc1 + CNC(=O)OCC(C)C	exchange of groups with methane	25.8	7.5	-1.3
CC(C)COC(=O)NCCc1ccccc1 + ClCl = CC(C)(Cl)COC(=O)NCCc1ccccc1 + Cl	chlorination of a saturated carbon	-135.4	-129.9	22.8
CC(C)COC(=O)NCF + O = CC(C)CO + O=C(O)NCF	hydrolysis of the C(=O)-O bond	18.2	11.1	-1.9
CC(C)COC(=O)NCF + O = CC(C)COC(=O)O + NCF	hydrolysis of the C(=O)-N bond	16.4	11.4	-2.0
CC(C)COC(=O)NCF + ClCl = CC(C)C(Cl)OC(=O)NCF + Cl	chlorination of a saturated carbon	-126.2	-122.4	21.4
CC(C)COC(=O)NCF + ClCl = CC(C)(Cl)COC(=O)NCF + Cl	chlorination of a saturated carbon	-134.0	-128.3	22.5